Computed isomers (isolated molecules, 298.15 K)

C11H13NOS (±0.03 eV)

{"isomer": "O=C1C[C@H](S)CCN1c1ccccc1", "relative_enthalpy_ev": 0.000}
{"isomer": "C=C(CO/C=C\\c1ccncc1)SC", "relative_enthalpy_ev": 2.069}
{"isomer": "C=C[C@H](S)OC/C=C/c1ccncc1", "relative_enthalpy_ev": 2.113}
{"isomer": "CS/C=C/c1cccc(NC(C)=O)c1", "relative_enthalpy_ev": 0.306}
{"isomer": "C=C[C@H](O/C=C\\S)c1ccc(N)cc1", "relative_enthalpy_ev": 1.779}

C9H14O3 (±0.01 eV)

{"isomer": "C=C(CO/C=C\\C(=O)O)C(C)C", "relative_enthalpy_ev": 0.168}
{"isomer": "C=C(CO/C=C/C(=O)O)C(C)C", "relative_enthalpy_ev": 0.000}

C12H18N4O2S (±0.013 eV)

{"isomer": "C[C@@]1(CCCO)C[C@@](C#N)(Sc2c[nH]nc2NO)C1", "relative_enthalpy_ev": 0.000}
{"isomer": "C[C@@]1(CCCO)C[C@](C#N)(Sc2c[nH]nc2NO)C1", "relative_enthalpy_ev": 0.019}

C4H8O2 (±0.007 eV)

{"isomer": "CC(C)/C=[O+]\\[O-]", "relative_enthalpy_ev": 0.000}
{"isomer": "CC(C)/C=[O+]/[O-]", "relative_enthalpy_ev": 0.124}

C9H14F3NO3 (±0.03 eV)

{"isomer": "C[C@H]1CCO[C@H](C(F)(F)F)[C@@H]1[C@H](O)C(N)=O", "relative_enthalpy_ev": 0.630}
{"isomer": "C[C@H](OC(F)(F)F)[C@@H]1CCCO[C@H]1/C=N/O", "relative_enthalpy_ev": 2.821}
{"isomer": "CC(=O)N[C@H](CCOC(C)=O)CC(F)(F)F", "relative_enthalpy_ev": 0.000}
{"isomer": "COC(=O)[C@H]1C[C@@H](C)C[C@H](OC(F)(F)F)N1", "relative_enthalpy_ev": 0.513}

C18H25N5O (±0.015 eV)

{"isomer": "CC(C)(C)c1cccc(Cc2cc(N(N)CN)ccc2/C=N/O)n1", "relative_enthalpy_ev": 0.000}
{"isomer": "CC(C)(C)c1cccc(Cc2cc(N(N)CN)ccc2/C=N\\O)n1", "relative_enthalpy_ev": 0.036}

C15H13NO (±0.012 eV)

{"isomer": "C=C/C=C(/C(=O)C(=C)C)c1ccc(C#N)cc1", "relative_enthalpy_ev": 0.004}
{"isomer": "C=C/C=C(\\C(=O)C(=C)C)c1ccc(C#N)cc1", "relative_enthalpy_ev": 0.000}

C4H11NOSi (±0.014 eV)

{"isomer": "CCOC(=N)C[SiH3]", "relative_enthalpy_ev": 0.385}
{"isomer": "NCC[C@H]([SiH3])C=O", "relative_enthalpy_ev": 0.588}
{"isomer": "CN(C)[SiH2]CC=O", "relative_enthalpy_ev": 0.000}